# Enthalpies of isomers, calculated (isolated molecules, 298.15 K, ±0.2 kcal/mol)

## C9H14O2Si

isomer: ΔH relative to the lowest isomer listed (kcal/mol)
C=C/C=C(/C(=O)C=O)[Si](C)(C)C: 0.0
C=C/C=C(\C(=O)C=O)[Si](C)(C)C: 0.3

## C7H15NO2

CCO[C@@H]1CN[C@@H](OC)C1: 0.0
CCO[C@@H]1CN[C@H](OC)C1: 0.5